Calculated bond strengths of FC1C=CNC=C1 (gas phase, 298.15 K, from a machine-learned potential, ±1.8 kJ/mol)

bond,radicals formed,bond dissociation enthalpy (kJ/mol)
C-H,F[C]1C=CNC=C1 + [H] (hydrogen atom),338
N-H,FC1C=C[N]C=C1 + [H] (hydrogen atom),373
C-F,[F] (fluorine atom) + [CH]1C=CNC=C1,381
C-H,FC1C=[C]NC=C1 + [H] (hydrogen atom),473
C-H,FC1[C]=CNC=C1 + [H] (hydrogen atom),479